## Calculated heats of reaction (isolated molecules, 298.15 K, ±3 kJ/mol)

reaction,type,heat of reaction (kJ/mol),Gibbs energy of reaction (kJ/mol)
CC(O)c1cc(Br)no1 ⇌ CC(=O)c1cc(Br)no1 + [H][H] (hydrogen),reverse of the hydrogenation of the C=O bond,62,24
CC(O)(O)c1cc(Br)no1 ⇌ CC(=O)c1cc(Br)no1 + O (water),reverse of the hydration of the carbonyl group,17,-33
O=C(CCl)c1cc(Br)no1 + Cl (hydrogen chloride) ⇌ CC(=O)c1cc(Br)no1 + ClCl (chlorine),reverse of the chlorination of a saturated carbon,95,91
CC(O)(C#N)c1cc(Br)no1 ⇌ CC(=O)c1cc(Br)no1 + C#N (hydrogen cyanide),reverse of the addition of hydrogen cyanide to the carbonyl group,30,-19
CC(=O)c1onc(Br)c1Cl + Cl (hydrogen chloride) ⇌ CC(=O)c1cc(Br)no1 + ClCl (chlorine),reverse of the chlorination of the aromatic ring,95,93
CC(=O)c1onc(Br)c1[N+](=O)[O-] + O (water) ⇌ CC(=O)c1cc(Br)no1 + O[N+](=O)[O-] (nitric acid),reverse of the nitration of the aromatic ring with nitric acid,65,59
CC (ethane) + O=Cc1cc(Br)no1 ⇌ CC(=O)c1cc(Br)no1 + C (methane),reverse of the exchange of groups with methane,-47,-45
CC(=NO)c1cc(Br)no1 + O (water) ⇌ CC(=O)c1cc(Br)no1 + NO (hydroxylamine),reverse of the oxime formation,51,45